## Enthalpies of isomers of C11H22O2, calculated (gas phase, 298.15 K, machine-learned potential, ±2 kJ/mol)

isomer                       ΔH relative to the lowest isomer listed (kJ/mol)
CC(=O)CC[C@@H](CCO)C(C)(C)C  0.0
C[C@@]1(CCO)CCCCC[C@H]1CO    32.7